**Computed enthalpies of isomers (isolated molecules, 298.15 K, from a machine-learned potential, ±0.8 kJ/mol)**

C8H12N2O2

isomer: ΔH relative to the lowest isomer listed (kJ/mol)
C=C(/C=C/NC(C)=O)NC(C)=O: 0.2
C=C(/C=C\NC(C)=O)NC(C)=O: 0.0

C3H4ClNO

O=CC/N=C/Cl: 11.3
O=CC/N=C\Cl: 0.0